Geometry, computed (gas phase, Å, at the energy minimum):

c1cc(CO[C@]23CCCC[C@@]24NCC[C@@H]4CCN3)ccn1, C17H25N3O

Rotational constants (GHz): 0.632, 0.205, 0.189

46
c1cc(CO[C@]23CCCC[C@@]24NCC[C@@H]4CCN3)ccn1
H 1.26 1.88 1.33
H -0.64 2.02 -0.08
C -0.89 1.90 0.97
H -1.80 0.59 2.28
C 0.36 1.47 1.80
N 3.84 2.83 -2.85
H 4.75 0.46 -0.65
C 0.39 -2.22 0.81
C 0.08 -0.73 0.83
C -1.44 -0.55 0.60
C 2.14 -0.17 -0.26
H -4.11 -0.79 2.36
H -2.40 -2.33 1.05
H 5.66 2.19 -2.16
H 1.44 -2.40 1.07
H 0.83 1.61 -1.94
C 2.70 0.89 -1.17
H -1.31 -2.50 -2.23
H -3.92 1.45 1.62
H 1.91 3.30 -3.40
C -1.29 -2.31 -1.16
H 0.04 -0.31 2.81
H -3.66 0.95 -0.05
H -4.32 -1.21 0.67
C 2.52 2.65 -2.77
H -1.14 -0.17 -1.53
C -3.65 -0.73 1.38
H -0.22 -2.72 1.57
H -2.06 -2.97 -0.74
H 2.49 -1.15 -0.60
C 4.59 2.04 -2.09
H 2.50 -0.02 0.76
N 0.54 0.01 1.99
N -2.32 -1.40 1.43
C 0.08 -2.73 -0.60
C 4.08 1.07 -1.24
C -1.88 0.78 1.20
H -1.26 2.85 1.34
O 0.73 -0.11 -0.29
H 0.29 1.91 2.80
H 0.15 -3.82 -0.62
C -1.70 -0.85 -0.89
H -2.76 -0.74 -1.12
C -3.38 0.75 0.98
H 0.85 -2.36 -1.28
C 1.91 1.71 -1.96

c1cc(CO[C@]23CCCCC[C@H]2CCN3)nnn1, C13H20N4O

Rotational constants (GHz): 0.768, 0.238, 0.217

38
c1cc(CO[C@]23CCCCC[C@H]2CCN3)nnn1
H -1.82 1.61 1.73
C -0.42 1.52 -0.57
H -0.98 2.21 -2.58
H 1.43 0.23 3.10
H 0.53 2.88 -1.95
C 0.73 0.54 2.32
C -0.09 1.98 -1.99
C 0.65 0.43 -0.25
C -0.53 2.70 0.40
N -1.51 -5.38 -1.08
O -0.11 -0.78 -0.17
H -1.46 3.24 2.25
C 0.65 -1.96 -0.02
C 0.73 0.83 -2.56
H 2.28 -0.14 0.97
H 2.01 1.59 0.93
H 0.08 0.02 -2.89
H -1.96 -2.04 -1.03
H -3.11 -4.24 -1.63
C 1.50 0.62 1.00
H -1.23 3.40 -0.05
C -0.20 -3.12 -0.42
C -1.02 2.35 1.80
N 0.38 -4.32 -0.27
C -2.10 -4.20 -1.23
H 1.39 1.10 -3.38
H 1.53 -1.93 -0.66
H -0.36 1.70 3.74
H -0.02 -0.25 2.24
C 0.07 1.84 2.74
H 0.97 -2.10 1.01
H 0.84 2.61 2.84
N 1.52 0.34 -1.42
H -1.38 1.00 -0.57
C -1.49 -3.01 -0.91
H 0.43 3.23 0.46
N -0.27 -5.42 -0.60
H 2.33 0.93 -1.28

c1cc(CO[C@]23CCCCC[C@@H]2CCN3)nnn1, C13H20N4O

Rotational constants (GHz): 0.690, 0.273, 0.250

38
c1cc(CO[C@]23CCCCC[C@@H]2CCN3)nnn1
C 0.96 0.33 -4.28
H -3.22 0.11 0.68
H -1.90 2.43 2.32
H 0.36 -1.02 2.86
C -1.27 0.56 1.37
N 3.07 0.34 -2.65
H -2.12 0.57 -0.60
H 0.53 -3.16 1.70
N 3.23 0.37 -3.96
H -1.62 -3.43 0.80
H 1.82 1.43 1.83
H 0.43 2.94 0.50
H -1.87 2.51 0.56
H -1.33 -1.57 -0.92
C 0.22 0.27 1.21
C -1.37 -2.40 1.04
C 1.79 0.26 -0.62
H 1.77 -1.07 1.84
C 0.68 -1.04 1.82
H -1.83 -2.19 2.01
O 0.45 0.30 -0.22
C -1.35 2.11 1.43
H 2.30 -0.65 -0.29
C -2.20 -0.03 0.31
H -1.55 0.16 2.35
H 0.27 3.39 2.20
H 2.37 1.11 -0.24
N 0.82 1.38 1.90
C 1.84 0.30 -2.12
H -2.94 -1.93 -0.35
H 0.17 0.32 -5.01
C 0.71 0.29 -2.92
H -0.28 0.26 -2.50
H 0.57 -2.37 0.13
C 0.11 2.59 1.48
N 2.20 0.36 -4.78
C 0.15 -2.30 1.14
C -1.98 -1.51 -0.05

c1cc(CO[C@H]2CC[C@H]3SCCC[C@H]32)co1, C13H18O2S

Rotational constants (GHz): 1.238, 0.230, 0.215

34
c1cc(CO[C@H]2CC[C@H]3SCCC[C@H]32)co1
H -0.95 -3.18 -2.20
C 1.34 2.31 0.62
H 0.18 -4.51 -2.39
C -1.34 -1.49 0.43
H 1.98 2.05 1.48
H 0.28 -2.35 1.56
H 2.09 -2.95 -2.03
H -1.01 3.59 -0.74
H 0.15 2.83 3.34
H 0.94 0.08 1.55
H -2.01 -1.82 1.21
H -1.82 -1.71 -0.52
O 1.12 1.17 -0.18
O -1.51 3.72 2.49
C 0.09 2.96 1.12
C -0.30 3.10 2.41
C 0.57 0.07 0.52
H 1.89 3.00 -0.01
H 1.10 -2.44 -3.40
H -2.84 4.46 1.10
C 1.11 -2.55 -2.31
H 1.62 -0.47 -2.03
C 0.03 -3.55 -1.91
C -1.90 3.97 1.21
C -0.97 3.53 0.33
S 0.05 -3.90 -0.14
H -0.09 -0.81 -1.94
H -1.39 0.48 1.41
C 1.00 -1.25 -0.13
C 0.01 -2.22 0.51
H 2.03 -1.50 0.14
C 0.89 -1.19 -1.65
C -0.98 0.01 0.52
H -1.35 0.56 -0.34

c1cc(CO[C@H]2CC[C@@H]3SCCC[C@H]23)co1, C13H18O2S

Rotational constants (GHz): 1.206, 0.211, 0.191

34
c1cc(CO[C@H]2CC[C@@H]3SCCC[C@H]23)co1
S -3.18 1.73 0.09
H 0.32 -2.54 0.97
H 0.26 -2.28 -0.78
H 3.05 -1.44 -1.79
H 0.04 3.01 -1.10
C -1.28 -0.39 1.67
H -3.54 2.44 -2.12
C -0.52 -0.11 0.35
H -1.23 2.28 -3.03
C -0.23 1.95 -1.16
H 0.46 1.68 0.84
H 0.62 1.44 -1.61
H -2.65 0.98 2.72
C -1.45 1.83 -2.06
H -1.08 -0.52 -0.50
C -2.67 2.51 -1.46
H -0.64 -0.93 2.36
C 3.19 -2.12 -0.96
H 5.31 -2.82 -1.09
H -2.16 -1.00 1.48
H -1.53 2.97 1.30
C -1.68 0.99 2.23
C -0.42 1.41 0.25
O 0.80 -0.63 0.33
H -2.47 3.57 -1.28
H -0.94 1.33 2.95
C 0.82 -2.03 0.14
C 4.33 -2.78 -0.65
C 2.87 -3.34 0.87
H -1.69 0.78 -2.25
C 2.23 -2.49 0.04
C -1.64 1.92 1.02
H 2.56 -3.87 1.75
O 4.15 -3.54 0.47

c1cc(CO[C@H]2CC[C@@H]3SCCC[C@@H]23)co1, C13H18O2S

Rotational constants (GHz): 1.034, 0.250, 0.217

34
c1cc(CO[C@H]2CC[C@@H]3SCCC[C@@H]23)co1
H 3.84 0.97 -0.01
C -1.78 0.38 -1.47
C -0.73 -0.17 -0.48
C 0.57 0.43 -0.98
O -1.35 -4.01 2.10
H -2.14 0.17 2.44
H 2.00 -0.67 0.21
H -2.70 0.62 -0.94
H -0.04 2.40 -0.43
C -2.07 -2.97 1.62
H -0.92 1.45 -3.17
H 0.46 -1.44 3.01
H -2.03 -0.36 -2.23
C -0.26 -3.47 2.71
C -1.15 1.64 -2.12
C 2.76 2.48 -1.07
C -1.94 -0.42 1.54
C 1.77 0.37 -0.06
H 0.82 -0.09 -1.92
H -2.98 -3.23 1.10
C 0.16 1.85 -1.35
H 3.65 2.92 -1.53
O -0.96 0.31 0.84
H 0.43 -4.18 3.15
H 2.52 3.07 -0.18
C -1.48 -1.79 1.90
H 1.53 0.89 0.87
H -0.71 -1.26 -0.47
C 2.99 1.02 -0.70
H -1.80 2.51 -2.07
H -2.88 -0.48 0.97
H 3.27 0.47 -1.60
C -0.28 -2.12 2.62
S 1.43 2.71 -2.28